## Conformers, calculated (gas phase, atoms numbered as in the SMILES, hydrogens last, from a machine-learned potential, ±0.004 eV)

### O=C1OC[C@H](CCl)[C@H]1c1cccs1

{"conformer": "1", "shape": "C4-C5-C6-Cl7 -60°; C5-C8-C9-C10 -114°", "relative_energy_ev": 0.000}
{"conformer": "2", "shape": "C4-C5-C6-Cl7 62°; C5-C8-C9-C10 -119°", "relative_energy_ev": 0.018}
{"conformer": "3", "shape": "C4-C5-C6-Cl7 68°; C5-C8-C9-C10 131°", "relative_energy_ev": 0.026}
{"conformer": "4", "shape": "C4-C5-C6-Cl7 -179°; C5-C8-C9-C10 123°", "relative_energy_ev": 0.032}
{"conformer": "5", "shape": "C4-C5-C6-Cl7 -58°; C5-C8-C9-C10 -136°", "relative_energy_ev": 0.097}

### O=C1OC[C@H](CCl)[C@@H]1c1cccs1

{"conformer": "1", "shape": "C4-C5-C6-Cl7 67°; C5-C8-C9-C10 -105°", "relative_energy_ev": 0.000}
{"conformer": "2", "shape": "C4-C5-C6-Cl7 68°; C5-C8-C9-C10 73°", "relative_energy_ev": 0.031}
{"conformer": "3", "shape": "C4-C5-C6-Cl7 61°; C5-C8-C9-C10 -81°", "relative_energy_ev": 0.035}
{"conformer": "4", "shape": "C4-C5-C6-Cl7 173°; C5-C8-C9-C10 -86°", "relative_energy_ev": 0.044}

### C#CC/C=C/OC

{"conformer": "1", "shape": "C2-C3-C4-C5 0°; C4-C5-O6-C7 0°", "relative_energy_ev": 0.000}
{"conformer": "2", "shape": "C2-C3-C4-C5 -1°; C4-C5-O6-C7 -172°", "relative_energy_ev": 0.079}
{"conformer": "3", "shape": "C2-C3-C4-C5 -121°; C4-C5-O6-C7 -163°", "relative_energy_ev": 0.107}

### C#CC/C=C\OC

{"conformer": "1", "shape": "C2-C3-C4-C5 132°; C4-C5-O6-C7 -164°", "relative_energy_ev": 0.000}
{"conformer": "2", "shape": "C2-C3-C4-C5 -95°; C4-C5-O6-C7 9°", "relative_energy_ev": 0.145}

### O=S(=O)(Nc1ccn[nH]1)c1ccc2ncc3c(c2c1)CCCC3

{"conformer": "1", "shape": "O1-S2-N4-C5 -57°; S2-N4-C5-C6 -119°; O1-S2-C10-C11 -154°", "relative_energy_ev": 0.000}
{"conformer": "2", "shape": "O1-S2-N4-C5 172°; S2-N4-C5-C6 -120°; O1-S2-C10-C11 -18°", "relative_energy_ev": 0.004}
{"conformer": "3", "shape": "O1-S2-N4-C5 -176°; S2-N4-C5-C6 123°; O1-S2-C10-C11 -170°", "relative_energy_ev": 0.060}
{"conformer": "4", "shape": "O1-S2-N4-C5 -55°; S2-N4-C5-C6 -122°; O1-S2-C10-C11 34°", "relative_energy_ev": 0.061}
{"conformer": "5", "shape": "O1-S2-N4-C5 174°; S2-N4-C5-C6 -65°; O1-S2-C10-C11 17°", "relative_energy_ev": 0.150}

### CO/C(CCC(C)=O)=N/CSC

{"conformer": "1", "shape": "C1-O2-C3-C4 178°; O2-C3-C4-C5 -72°; C3-C4-C5-C6 180°; C4-C5-C6-C7 178°; C3-N9-C10-S11 -79°", "relative_energy_ev": 0.000}
{"conformer": "2", "shape": "C1-O2-C3-C4 -179°; O2-C3-C4-C5 72°; C3-C4-C5-C6 -180°; C4-C5-C6-C7 176°; C3-N9-C10-S11 78°", "relative_energy_ev": 0.002}
{"conformer": "3", "shape": "C1-O2-C3-C4 -179°; O2-C3-C4-C5 29°; C3-C4-C5-C6 60°; C4-C5-C6-C7 -166°; C3-N9-C10-S11 -77°", "relative_energy_ev": 0.004}
{"conformer": "4", "shape": "C1-O2-C3-C4 -178°; O2-C3-C4-C5 85°; C3-C4-C5-C6 -176°; C4-C5-C6-C7 -175°; C3-N9-C10-S11 -86°", "relative_energy_ev": 0.054}
{"conformer": "5", "shape": "C1-O2-C3-C4 -179°; O2-C3-C4-C5 -55°; C3-C4-C5-C6 -68°; C4-C5-C6-C7 169°; C3-N9-C10-S11 80°", "relative_energy_ev": 0.060}